Bond dissociation enthalpy by substituent, computed (isolated molecules, 298.15 K, from a machine-learned potential, ±0.5 kcal/mol)

{"substituent": "methylsulfonyl", "molecule": "COC(C)(C)CS(C)(=O)=O", "product": "CO[C](C)CS(C)(=O)=O + [CH3]", "bond_dissociation_enthalpy_kcal_per_mol": 82.0}
{"substituent": "nitro", "molecule": "COC(C)(C)C[N+](=O)[O-]", "product": "CO[C](C)C[N+](=O)[O-] + [CH3]", "bond_dissociation_enthalpy_kcal_per_mol": 83.2}
{"substituent": "methylthio", "molecule": "COC(C)(C)CSC", "product": "CO[C](C)CSC + [CH3]", "bond_dissociation_enthalpy_kcal_per_mol": 83.3}
{"substituent": "fluoro", "molecule": "COC(C)(C)CF", "product": "CO[C](C)CF + [CH3]", "bond_dissociation_enthalpy_kcal_per_mol": 84.7}
{"substituent": "formyl", "molecule": "COC(C)(C)CC=O", "product": "CO[C](C)CC=O + [CH3]", "bond_dissociation_enthalpy_kcal_per_mol": 84.8}
{"substituent": "benzyl", "molecule": "COC(C)(C)CCc1ccccc1", "product": "CO[C](C)CCc1ccccc1 + [CH3]", "bond_dissociation_enthalpy_kcal_per_mol": 85.0}
{"substituent": "cyclopropyl", "molecule": "COC(C)(C)CC1CC1", "product": "CO[C](C)CC1CC1 + [CH3]", "bond_dissociation_enthalpy_kcal_per_mol": 85.6}
{"substituent": "methoxy", "molecule": "COCC(C)(C)OC", "product": "COC[C](C)OC + [CH3]", "bond_dissociation_enthalpy_kcal_per_mol": 85.7}
{"substituent": "carboxy", "molecule": "COC(C)(C)CC(=O)O", "product": "CO[C](C)CC(=O)O + [CH3]", "bond_dissociation_enthalpy_kcal_per_mol": 85.8}
{"substituent": "amino", "molecule": "COC(C)(C)CN", "product": "CO[C](C)CN + [CH3]", "bond_dissociation_enthalpy_kcal_per_mol": 86.0}
{"substituent": "cyano", "molecule": "COC(C)(C)CC#N", "product": "CO[C](C)CC#N + [CH3]", "bond_dissociation_enthalpy_kcal_per_mol": 86.8}
{"substituent": "hydroxy", "molecule": "COC(C)(C)CO", "product": "CO[C](C)CO + [CH3]", "bond_dissociation_enthalpy_kcal_per_mol": 86.8}

{"substituent": "phenyl", "molecule": "NC(CC=O)c1ccccc1", "product": "N[CH]c1ccccc1 + [CH2]C=O", "bond_dissociation_enthalpy_kcal_per_mol": 65.9}
{"substituent": "4-fluorophenyl", "molecule": "NC(CC=O)c1ccc(F)cc1", "product": "N[CH]c1ccc(F)cc1 + [CH2]C=O", "bond_dissociation_enthalpy_kcal_per_mol": 66.4}
{"substituent": "methylsulfonyl", "molecule": "CS(=O)(=O)C(N)CC=O", "product": "CS(=O)(=O)[CH]N + [CH2]C=O", "bond_dissociation_enthalpy_kcal_per_mol": 74.8}
{"substituent": "allyl", "molecule": "C=CCC(N)CC=O", "product": "C=CC[CH]N + [CH2]C=O", "bond_dissociation_enthalpy_kcal_per_mol": 75.7}
{"substituent": "H", "molecule": "NCCC=O", "product": "[CH2]N + [CH2]C=O", "bond_dissociation_enthalpy_kcal_per_mol": 76.8}
{"substituent": "cyanomethyl", "molecule": "N#CCC(N)CC=O", "product": "N#CC[CH]N + [CH2]C=O", "bond_dissociation_enthalpy_kcal_per_mol": 77.0}
{"substituent": "carboxymethyl", "molecule": "NC(CC=O)CC(=O)O", "product": "N[CH]CC(=O)O + [CH2]C=O", "bond_dissociation_enthalpy_kcal_per_mol": 77.1}
{"substituent": "hydroxy", "molecule": "NC(O)CC=O", "product": "N[CH]O + [CH2]C=O", "bond_dissociation_enthalpy_kcal_per_mol": 81.9}

{"substituent": "ethynyl", "molecule": "C#CCC(Br)(OC)OC", "product": "C#C[CH2] + CO[C](Br)OC", "bond_dissociation_enthalpy_kcal_per_mol": 74.8}
{"substituent": "methylsulfinyl", "molecule": "COC(Br)(CS(C)=O)OC", "product": "CO[C](Br)OC + [CH2]S(C)=O", "bond_dissociation_enthalpy_kcal_per_mol": 85.0}
{"substituent": "ethyl", "molecule": "CCCC(Br)(OC)OC", "product": "[CH2]CC + CO[C](Br)OC", "bond_dissociation_enthalpy_kcal_per_mol": 87.1}
{"substituent": "H", "molecule": "COC(C)(Br)OC", "product": "CO[C](Br)OC + [CH3]", "bond_dissociation_enthalpy_kcal_per_mol": 87.7}
{"substituent": "propargyl", "molecule": "C#CCCC(Br)(OC)OC", "product": "C#CC[CH2] + CO[C](Br)OC", "bond_dissociation_enthalpy_kcal_per_mol": 87.9}
{"substituent": "aminomethyl", "molecule": "COC(Br)(CCN)OC", "product": "CO[C](Br)OC + [CH2]CN", "bond_dissociation_enthalpy_kcal_per_mol": 88.0}